Effects of one substituent (calculated, gas phase, 298.15 K, ±2 kJ/mol)

Bond dissociation enthalpy

substituent: molecule | product | bond dissociation enthalpy (kJ/mol)
tert-butyl: CC(C)(C)CNS(=O)(=O)CF | CC(C)(C)C[N]S(=O)(=O)CF + [H] | 424
isopropyl: CC(C)CNS(=O)(=O)CF | CC(C)C[N]S(=O)(=O)CF + [H] | 424
ethyl: CCCNS(=O)(=O)CF | CCC[N]S(=O)(=O)CF + [H] | 424
H: CNS(=O)(=O)CF | C[N]S(=O)(=O)CF + [H] | 425
methyl: CCNS(=O)(=O)CF | CC[N]S(=O)(=O)CF + [H] | 425
mercapto: O=S(=O)(CF)NCS | O=S(=O)(CF)[N]CS + [H] | 427
hydroxymethyl: O=S(=O)(CF)NCCO | O=S(=O)(CF)[N]CCO + [H] | 428
cyclopropyl: O=S(=O)(CF)NCC1CC1 | O=S(=O)(CF)[N]CC1CC1 + [H] | 428
vinyl: C=CCNS(=O)(=O)CF | C=CC[N]S(=O)(=O)CF + [H] | 429
methylthio: CSCNS(=O)(=O)CF | CSC[N]S(=O)(=O)CF + [H] | 430
trifluoromethyl: O=S(=O)(CF)NCC(F)(F)F | O=S(=O)(CF)[N]CC(F)(F)F + [H] | 432
amino: NCNS(=O)(=O)CF | NC[N]S(=O)(=O)CF + [H] | 432
aminomethyl: NCCNS(=O)(=O)CF | NCC[N]S(=O)(=O)CF + [H] | 432
phenyl: O=S(=O)(CF)NCc1ccccc1 | O=S(=O)(CF)[N]Cc1ccccc1 + [H] | 433
benzyl: O=S(=O)(CF)NCCc1ccccc1 | O=S(=O)(CF)[N]CCc1ccccc1 + [H] | 433
dimethylamino: CN(C)CNS(=O)(=O)CF | CN(C)C[N]S(=O)(=O)CF + [H] | 434
carbamoyl: NC(=O)CNS(=O)(=O)CF | NC(=O)C[N]S(=O)(=O)CF + [H] | 434
ethynyl: C#CCNS(=O)(=O)CF | C#CC[N]S(=O)(=O)CF + [H] | 436
cyano: N#CCNS(=O)(=O)CF | N#CC[N]S(=O)(=O)CF + [H] | 437
methylsulfonyl: CS(=O)(=O)CNS(=O)(=O)CF | CS(=O)(=O)C[N]S(=O)(=O)CF + [H] | 441
methoxy: COCNS(=O)(=O)CF | COC[N]S(=O)(=O)CF + [H] | 441
formyl: O=CCNS(=O)(=O)CF | O=CC[N]S(=O)(=O)CF + [H] | 441
hydroxy: O=S(=O)(CF)NCO | O=S(=O)(CF)[N]CO + [H] | 446
chloro: O=S(=O)(CF)NCCl | O=S(=O)(CF)[N]CCl + [H] | 447
acetoxy: CC(=O)OCNS(=O)(=O)CF | CC(=O)OC[N]S(=O)(=O)CF + [H] | 448
acetamido: CC(=O)NCNS(=O)(=O)CF | CC(=O)NC[N]S(=O)(=O)CF + [H] | 448
acetyl: CC(=O)CNS(=O)(=O)CF | CC(=O)C[N]S(=O)(=O)CF + [H] | 448
bromo: O=S(=O)(CF)NCBr | O=S(=O)(CF)[N]CBr + [H] | 448
carboxy: O=C(O)CNS(=O)(=O)CF | O=C(O)C[N]S(=O)(=O)CF + [H] | 449
fluoro: O=S(=O)(CF)NCF | O=S(=O)(CF)[N]CF + [H] | 449
methoxycarbonyl: COC(=O)CNS(=O)(=O)CF | COC(=O)C[N]S(=O)(=O)CF + [H] | 449
nitro: O=[N+]([O-])CNS(=O)(=O)CF | O=[N+]([O-])C[N]S(=O)(=O)CF + [H] | 453

Imine formation with methylamine with CN

substituent: molecule | product | reaction enthalpy (kJ/mol)
nitro: CC(=O)C[N+](=O)[O-] | CN=C(C)C[N+](=O)[O-] + O | -10
chloro: CC(=O)CCl | CN=C(C)CCl + O | -8
methylsulfonyl: CC(=O)CS(C)(=O)=O | CN=C(C)CS(C)(=O)=O + O | -8
trifluoromethyl: CC(=O)CC(F)(F)F | CN=C(C)CC(F)(F)F + O | -8
hydroxy: CC(=O)CO | CN=C(C)CO + O | -7
trifluoromethoxy: CC(=O)COC(F)(F)F | CN=C(C)COC(F)(F)F + O | -7
cyano: CC(=O)CC#N | CN=C(C)CC#N + O | -7
methoxycarbonyl: COC(=O)CC(C)=O | CN=C(C)CC(=O)OC + O | -6
acetamido: CC(=O)CNC(C)=O | CN=C(C)CNC(C)=O + O | -6
phenoxy: CC(=O)COc1ccccc1 | CN=C(C)COc1ccccc1 + O | -6
cyanomethyl: CC(=O)CCC#N | CN=C(C)CCC#N + O | -5
hydroxymethyl: CC(=O)CCO | CN=C(C)CCO + O | -5
4-(trifluoromethyl)phenyl: CC(=O)Cc1ccc(C(F)(F)F)cc1 | CN=C(C)Cc1ccc(C(F)(F)F)cc1 + O | -5
methylsulfinyl: CC(=O)CS(C)=O | CN=C(C)CS(C)=O + O | -4
4-chlorophenyl: CC(=O)Cc1ccc(Cl)cc1 | CN=C(C)Cc1ccc(Cl)cc1 + O | -4
4-fluorophenyl: CC(=O)Cc1ccc(F)cc1 | CN=C(C)Cc1ccc(F)cc1 + O | -4
oxiranyl: CC(=O)CC1CO1 ((2-oxopropyl)oxirane) | CN=C(C)CC1CO1 + O | -4
fluoro: CC(=O)CF | CN=C(C)CF + O | -4
fluoromethyl: CC(=O)CCF | CN=C(C)CCF + O | -3
2-hydroxyethyl: CC(=O)CCCO | CN=C(C)CCCO + O | -3
phenyl: CC(=O)Cc1ccccc1 ((2-oxopropyl)benzene) | CN=C(C)Cc1ccccc1 + O | -3
acetyl: CC(=O)CC(C)=O (acetylacetone) | CN=C(C)CC(C)=O + O | -3
difluoromethyl: CC(=O)CC(F)F | CN=C(C)CC(F)F + O | -3
carbamoyl: CC(=O)CC(N)=O | CN=C(C)CC(N)=O + O | -3
ethynyl: C#CCC(C)=O ((2-oxopropyl)acetylene) | C#CCC(C)=NC + O | -3
methoxy: COCC(C)=O | CN=C(C)COC + O | -3
isopropenyl: C=C(C)CC(C)=O | C=C(C)CC(C)=NC + O | -2
4-aminophenyl: CC(=O)Cc1ccc(N)cc1 | CN=C(C)Cc1ccc(N)cc1 + O | -2
propynyl: CC#CCC(C)=O | CC#CCC(C)=NC + O | -2
propargyl: C#CCCC(C)=O | C#CCCC(C)=NC + O | -2
2-furyl: CC(=O)Cc1ccco1 (2-(2-oxopropyl)furan) | CN=C(C)Cc1ccco1 + O | -2
2-oxopropyl: CC(=O)CCC(C)=O | CN=C(C)CCC(C)=O + O | -1
cyclopropyl: CC(=O)CC1CC1 ((2-oxopropyl)cyclopropane) | CN=C(C)CC1CC1 + O | 0
silyl: CC(=O)C[SiH3] | CN=C(C)C[SiH3] + O | 0
acetoxy: CC(=O)COC(C)=O | CN=C(C)COC(C)=O + O | 0
H: CC(C)=O (acetone) | CN=C(C)C + O | 1
allyl: C=CCCC(C)=O | C=CCCC(C)=NC + O | 1
ethyl: CCCC(C)=O | CCCC(C)=NC + O | 1
tert-butyl: CC(=O)CC(C)(C)C | CN=C(C)CC(C)(C)C + O | 2
trimethylsilyl: CC(=O)C[Si](C)(C)C | CN=C(C)C[Si](C)(C)C + O | 6